Relaxed molecules, computed positions (Å). Atoms in the order of the SMILES, hydrogens last

**C=CC[C@@H](F)CF**

atom,x (Å),y (Å),z (Å)
C1,-0.46,0.53,2.12
C2,0.29,0.89,1.08
C3,1.01,-0.07,0.19
C4,0.44,-0.06,-1.22
F5,1.28,-0.80,-2.04
C6,-0.95,-0.63,-1.31
F7,-1.01,-1.87,-0.70
H8,-0.58,-0.52,2.38
H9,-0.96,1.26,2.74
H10,0.39,1.95,0.85
H11,2.06,0.20,0.11
H12,0.95,-1.08,0.59
H13,0.41,0.95,-1.62
H14,-1.65,0.03,-0.81
H15,-1.23,-0.76,-2.36

Double bond: C1=C2

**C/C=C/C=C/C=C\CC**

atom,x (Å),y (Å),z (Å)
C1,0.64,2.81,-3.81
C2,0.34,1.47,-3.23
C3,0.38,1.18,-1.92
C4,0.07,-0.13,-1.38
C5,0.12,-0.43,-0.06
C6,-0.20,-1.74,0.46
C7,-0.17,-2.11,1.75
C8,0.18,-1.26,2.93
C9,-1.03,-0.98,3.81
H10,1.47,2.75,-4.52
H11,0.91,3.52,-3.03
H12,-0.21,3.21,-4.35
H13,0.05,0.69,-3.92
H14,0.66,1.95,-1.21
H15,-0.21,-0.90,-2.09
H16,0.40,0.36,0.63
H17,-0.50,-2.48,-0.28
H18,-0.47,-3.13,1.98
H19,0.63,-0.31,2.60
H20,0.95,-1.77,3.51
H21,-1.79,-0.42,3.26
H22,-0.75,-0.39,4.69
H23,-1.48,-1.91,4.16

Double bonds: C2=C3, C4=C5, C6=C7

**CC(=O)O/C=C\N(C)C[N+](=O)[O-]**

atom,x (Å),y (Å),z (Å)
C1,3.15,-0.09,-1.07
C2,2.58,-0.07,0.31
O3,3.17,-0.31,1.33
O4,1.27,0.29,0.27
C5,0.59,0.32,1.48
C6,-0.74,0.37,1.54
N7,-1.68,0.45,0.50
C8,-2.94,-0.24,0.74
C9,-1.27,0.62,-0.82
N10,-0.66,-0.63,-1.48
O11,-0.79,-1.70,-0.91
O12,-0.11,-0.46,-2.55
H13,2.52,-0.70,-1.72
H14,3.15,0.92,-1.48
H15,4.16,-0.48,-1.04
H16,1.20,0.30,2.37
H17,-1.18,0.38,2.52
H18,-3.30,0.01,1.73
H19,-3.67,0.11,0.01
H20,-2.84,-1.32,0.65
H21,-2.11,0.86,-1.47
H22,-0.48,1.36,-0.93

Double bonds: C2=O3, C5=C6, N10=O11